Calculated positions (Å), relaxed molecules. Atoms in the order of the SMILES, hydrogens last

**Cc1ccc([SiH2]OCC=O)cc1**

24
Cc1ccc([SiH2]OCC=O)cc1
C 3.740 -0.230 0.656
C 2.333 0.090 0.238
C 1.703 -0.649 -0.764
C 0.413 -0.342 -1.175
C -0.295 0.721 -0.600
Si -2.030 1.148 -1.107
O -3.122 0.590 0.002
C -2.957 -0.518 0.827
C -2.642 -1.790 0.089
O -2.392 -1.828 -1.090
C 0.345 1.460 0.403
C 1.635 1.148 0.818
H 3.958 0.171 1.643
H 3.908 -1.305 0.676
H 4.457 0.201 -0.045
H 2.230 -1.476 -1.225
H -0.055 -0.939 -1.947
H -2.312 0.661 -2.466
H -2.204 2.612 -1.060
H -3.875 -0.675 1.399
H -2.147 -0.372 1.556
H -2.632 -2.704 0.710
H -0.166 2.297 0.865
H 2.107 1.734 1.597

Double bond: C9=O10
Aromatic bonds: C2:C3, C2:C12, C3:C4, C4:C5, C5:C11, C11:C12

Angles: C1–C2–C3 121°, C1–C2–C12 121°, C3–C2–C12 118°, C2–C3–C4 121°, C3–C4–C5 121°, C4–C5–Si6 122°, C4–C5–C11 118°, Si6–C5–C11 120°, C5–Si6–O7 111°, Si6–O7–C8 126°, O7–C8–C9 114°, C8–C9–O10 123°, C5–C11–C12 121°, C2–C12–C11 121°

**CC(C)(C)c1cccnc1CCl**

26
CC(C)(C)c1cccnc1CCl
C -1.293 0.350 -1.601
C 0.072 -0.137 -1.095
C 1.122 0.523 -1.995
C 0.222 -1.653 -1.293
C 0.290 0.226 0.378
C 1.408 0.976 0.757
C 1.649 1.287 2.085
C 0.761 0.820 3.039
N -0.313 0.105 2.722
C -0.556 -0.175 1.435
C -1.833 -0.951 1.279
Cl -3.251 0.148 1.349
H -2.137 -0.107 -1.095
H -1.381 0.125 -2.665
H -1.380 1.429 -1.473
H 1.089 1.610 -1.923
H 0.915 0.250 -3.029
H 2.133 0.186 -1.763
H 0.071 -1.902 -2.344
H 1.226 -1.971 -1.011
H -0.485 -2.234 -0.708
H 2.103 1.324 0.011
H 2.512 1.870 2.372
H 0.911 1.019 4.093
H -1.918 -1.495 0.351
H -1.937 -1.624 2.122

Aromatic bonds: C5:C6, C5:C10, C6:C7, C7:C8, C8:N9, N9:C10

Angles: C1–C2–C3 106°, C1–C2–C4 111°, C1–C2–C5 112°, C3–C2–C4 106°, C3–C2–C5 111°, C4–C2–C5 110°, C2–C5–C6 120°, C2–C5–C10 125°, C6–C5–C10 115°, C5–C6–C7 121°, C6–C7–C8 118°, C7–C8–N9 122°, C8–N9–C10 119°, C5–C10–N9 123°, C5–C10–C11 125°, N9–C10–C11 111°, C10–C11–Cl12 111°

**CO/C(CCN)=N/CSC**

24
CO/C(CCN)=N/CSC
C 0.934 0.674 -2.543
O -0.052 1.178 -1.645
C 0.175 0.952 -0.335
C -0.946 1.513 0.490
C -2.309 0.980 0.028
N -2.421 -0.471 -0.027
N 1.216 0.318 0.023
C 1.461 0.085 1.428
S 0.576 -1.345 2.105
C 1.248 -2.616 1.020
H 0.592 0.953 -3.534
H 1.906 1.112 -2.332
H 1.015 -0.408 -2.453
H -0.793 1.258 1.535
H -0.932 2.602 0.401
H -2.536 1.374 -0.961
H -3.070 1.363 0.708
H -1.859 -0.827 -0.789
H -2.041 -0.883 0.818
H 2.526 -0.098 1.555
H 1.186 0.922 2.072
H 0.998 -2.401 -0.015
H 0.800 -3.560 1.316
H 2.328 -2.679 1.134

Double bond: C3=N7

Angles: C1–O2–C3 116°, O2–C3–C4 110°, O2–C3–N7 120°, C4–C3–N7 130°, C3–C4–C5 112°, C4–C5–N6 115°, C3–N7–C8 120°, N7–C8–S9 114°, C8–S9–C10 99°

C3=N7 E: O2 and C8 on opposite sides